**Computed tautomers (gas phase, 298.15 K, ±0.4 kcal/mol)**

tautomer A	tautomer B	ΔH (A to B) (kcal/mol)	ΔG (A to B) (kcal/mol)
Oc1cncc(F)c1	O=C1C=NC=C(F)C1	20.2	19.4